# Acidities (calculated, gas phase, 298.15 K, machine-learned potential, ±2 kJ/mol)

## N#CCNC(=O)c1cccc(F)c1

| ion formed | atom | deprotonation enthalpy (kJ/mol) |
| --- | --- | --- |
| N#CC[N-]C(=O)c1cccc(F)c1 | N | 1397.0 |
| N#C[CH-]NC(=O)c1cccc(F)c1 | C | 1487.2 |

## N#CCNC(=O)c1cccc(S)c1

| ion formed | atom | deprotonation enthalpy (kJ/mol) |
| --- | --- | --- |
| N#CCNC(=O)c1cccc([S-])c1 | S | 1376.0 |
| N#CC[N-]C(=O)c1cccc(S)c1 | N | 1399.5 |
| N#C[CH-]NC(=O)c1cccc(S)c1 | C | 1483.0 |

## N#Cc1cccc(C(=O)NCC(N)=O)c1

| ion formed | atom | deprotonation enthalpy (kJ/mol) |
| --- | --- | --- |
| N#Cc1cccc(C(=O)[N-]CC(N)=O)c1 | N | 1391.3 |
| N#Cc1cccc(C(=O)NCC([NH-])=O)c1 | N | 1428.1 |
| N#Cc1cccc(C(=O)N[CH-]C(N)=O)c1 | C | 1473.1 |

## N#Cc1cccc(C(=O)NCC2CC2)c1

| ion formed | atom | deprotonation enthalpy (kJ/mol) |
| --- | --- | --- |
| N#Cc1cccc(C(=O)[N-]CC2CC2)c1 | N | 1432.0 |

## N#Cc1cccc(C(=O)NCC=O)c1

| ion formed | atom | deprotonation enthalpy (kJ/mol) |
| --- | --- | --- |
| N#Cc1cccc(C(=O)[N-]CC=O)c1 | N | 1407.4 |
| N#Cc1cccc(C(=O)N[CH-]C=O)c1 | C | 1423.7 |

## N#Cc1cccc(C(=O)NCCN)c1

| ion formed | atom | deprotonation enthalpy (kJ/mol) |
| --- | --- | --- |
| N#Cc1cccc(C(=O)[N-]CCN)c1 | N | 1435.0 |

## N#Cc1cccc(C(=O)NCF)c1

| ion formed | atom | deprotonation enthalpy (kJ/mol) |
| --- | --- | --- |
| N#Cc1cccc(C(=O)[N-]CF)c1 | N | 1406.9 |

## N#Cc1cccc(C(=O)NCN)c1

| ion formed | atom | deprotonation enthalpy (kJ/mol) |
| --- | --- | --- |
| N#Cc1cccc(C(=O)[N-]CN)c1 | N | 1426.1 |
| N#Cc1cccc(C(=O)NC[NH-])c1 | N | 1567.5 |

## N#Cc1cccc(C(=O)NCO)c1

| ion formed | atom | deprotonation enthalpy (kJ/mol) |
| --- | --- | --- |
| N#Cc1cccc(C(=O)[N-]CO)c1 | N | 1412.4 |
| N#Cc1cccc(C(=O)NC[O-])c1 | O | 1470.3 |

## N#Cc1cccc(C(=O)NCS)c1

| ion formed | atom | deprotonation enthalpy (kJ/mol) |
| --- | --- | --- |
| N#Cc1cccc(C(=O)[N-]CS)c1 | N | 1404.3 |
| N#Cc1cccc(C(=O)NC[S-])c1 | S | 1407.8 |

## N#Cc1cccc(C(=O)NC[N+](=O)[O-])c1

| ion formed | atom | deprotonation enthalpy (kJ/mol) |
| --- | --- | --- |
| N#Cc1cccc(C(=O)[N-]C[N+](=O)[O-])c1 | N | 1378.9 |
| N#Cc1cccc(C(=O)N[CH-][N+](=O)[O-])c1 | C | 1404.5 |

## N#Cc1cccc(C(=O)NCc2ccccc2)c1

| ion formed | atom | deprotonation enthalpy (kJ/mol) |
| --- | --- | --- |
| N#Cc1cccc(C(=O)[N-]Cc2ccccc2)c1 | N | 1423.1 |